# Bonds broken and formed, calculated (isolated molecules, 298.15 K, bond dissociation enthalpies in kcal/mol, ±0.5 kcal/mol)

CC(O)(O)CO + CCl -> CC + OCC(O)(O)Cl
Broken: C-C in CC(O)(O)CO 91.7, C-Cl in CCl 83.6
Formed: C-C in CC 90.0, C-Cl in OCC(O)(O)Cl 86.6
ΔH = 175.3 - 176.6 = -1.3 kcal/mol